Relaxed molecules: calculated positions (Å); atoms in the order of the SMILES, hydrogens last

atom	x (Å)	y (Å)	z (Å)
C1	-1.282	0.094	-6.226
C2	-1.649	0.504	-5.151
C3	-2.086	0.992	-3.878
C4	-3.168	1.878	-3.797
C5	-3.592	2.328	-2.557
C6	-2.944	1.910	-1.400
C7	-1.853	1.037	-1.460
C8	-1.191	0.645	-0.213
C9	-0.011	0.010	-0.120
C10	0.668	-0.385	1.112
C11	1.958	-0.905	1.035
C12	2.669	-1.291	2.171
C13	2.077	-1.158	3.420
O14	2.668	-1.501	4.594
C15	3.982	-2.014	4.522
C16	0.779	-0.645	3.520
C17	0.090	-0.268	2.386
C18	-1.442	0.576	-2.714
H19	-0.959	-0.267	-7.170
H20	-3.663	2.194	-4.703
H21	-4.431	3.007	-2.489
H22	-3.280	2.268	-0.436
H23	-1.714	0.930	0.692
H24	0.527	-0.232	-1.031
H25	2.426	-1.012	0.065
H26	3.667	-1.686	2.062
H27	4.015	-2.935	3.936
H28	4.668	-1.284	4.088
H29	4.278	-2.226	5.544
H30	0.333	-0.559	4.501
H31	-0.915	0.116	2.494
H32	-0.623	-0.123	-2.800

SMILES: C#Cc1cccc(/C=C/c2ccc(OC)cc2)c1


atom	x (Å)	y (Å)	z (Å)
C1	0.272	1.245	3.303
C2	0.230	1.581	2.147
C3	0.199	1.980	0.739
C4	0.612	0.858	-0.179
N5	1.812	0.934	-0.738
C6	2.206	-0.062	-1.545
C7	1.416	-1.162	-1.820
C8	0.149	-1.249	-1.245
C9	-0.261	-0.220	-0.412
O10	-1.462	-0.151	0.211
C11	-2.334	-1.252	0.038
H12	0.310	0.953	4.322
H13	0.891	2.805	0.577
H14	-0.808	2.314	0.489
H15	3.190	0.038	-1.980
H16	1.775	-1.944	-2.473
H17	-0.486	-2.096	-1.449
H18	-3.218	-1.027	0.624
H19	-1.878	-2.173	0.403
H20	-2.612	-1.373	-1.010

SMILES: C#CCc1ncccc1OC


atom	x (Å)	y (Å)	z (Å)
F1	4.231	-0.135	2.822
C2	3.238	0.459	2.137
C3	2.080	0.810	2.810
C4	1.062	1.426	2.093
C5	1.191	1.690	0.729
C6	0.058	2.315	-0.040
C7	-1.061	1.317	-0.346
C8	-0.620	0.106	-1.144
Cl9	-0.023	0.619	-2.769
C10	-1.720	-0.906	-1.322
C11	-1.386	-2.268	-1.965
C12	-2.318	-2.934	-0.928
C13	-2.176	-1.670	-0.054
C14	2.374	1.319	0.090
C15	3.407	0.701	0.788
H16	1.992	0.608	3.867
H17	0.153	1.711	2.608
H18	-0.363	3.141	0.535
H19	0.434	2.729	-0.975
H20	-1.870	1.817	-0.881
H21	-1.475	0.941	0.595
H22	0.242	-0.369	-0.672
H23	-2.573	-0.444	-1.822
H24	-1.609	-2.398	-3.021
H25	-0.342	-2.527	-1.787
H26	-3.332	-3.034	-1.314
H27	-2.005	-3.883	-0.500
H28	-3.054	-1.304	0.473
H29	-1.349	-1.767	0.652
H30	2.487	1.512	-0.968
H31	4.328	0.415	0.304

SMILES: Fc1ccc(CC[C@H](Cl)C2CCC2)cc1


atom	x (Å)	y (Å)	z (Å)
C1	2.364	0.804	2.382
O2	1.102	0.818	1.703
C3	1.103	0.171	0.525
O4	2.057	-0.383	0.055
C5	-0.264	0.258	-0.084
N6	-0.485	-0.256	-1.218
C7	-1.850	-0.139	-1.731
N8	-2.417	-1.413	-2.096
H9	2.668	-0.219	2.586
H10	2.205	1.351	3.304
H11	3.122	1.287	1.771
H12	-1.021	0.780	0.507
H13	-2.508	0.345	-1.004
H14	-1.797	0.485	-2.621
H15	-1.831	-1.865	-2.786
H16	-2.447	-2.024	-1.291

SMILES: COC(=O)/C=N/CN


atom	x (Å)	y (Å)	z (Å)
O1	0.271	-2.455	-0.215
C2	-0.262	-2.046	0.778
O3	-0.617	-2.844	1.808
C4	-0.642	-0.613	1.073
C5	-0.208	0.361	0.031
C6	0.787	1.291	0.130
C7	0.943	2.081	-1.044
C8	0.049	1.720	-2.006
Br9	-0.129	2.464	-3.709
S10	-0.972	0.435	-1.510
H11	-0.357	-3.740	1.559
H12	-0.198	-0.343	2.031
H13	-1.722	-0.593	1.224
H14	1.388	1.412	1.019
H15	1.669	2.868	-1.171

SMILES: O=C(O)Cc1ccc(Br)s1


atom	x (Å)	y (Å)	z (Å)
O1	0.411	0.526	-1.522
C2	0.431	0.194	-0.376
C3	1.218	0.871	0.720
C4	1.242	2.365	0.524
F5	-0.026	2.873	0.762
O6	-0.235	-0.873	0.146
N7	-0.890	-1.635	-0.858
C8	-1.800	-2.322	-0.297
O9	-2.548	-3.163	-1.015
H10	0.814	0.615	1.696
H11	2.239	0.485	0.666
H12	1.925	2.838	1.229
H13	1.517	2.621	-0.496
H14	-2.040	-2.295	0.758
H15	-2.260	-3.102	-1.934

SMILES: O=C(CCF)O/N=C/O